## Geometry (computed, gas phase, Å, at the energy minimum)

### CCc1ccccc1C(C)(C)C, C12H18

30
CCc1ccccc1C(C)(C)C
C 0.27 0.58 2.93
C 0.90 0.96 1.58
C 0.98 -0.23 0.64
C 1.96 -1.17 0.98
C 2.14 -2.35 0.27
C 1.32 -2.59 -0.82
C 0.36 -1.66 -1.18
C 0.16 -0.47 -0.48
C -0.91 0.52 -0.98
C -1.69 -0.03 -2.18
C -0.24 1.82 -1.46
C -1.95 0.82 0.11
H -0.74 0.20 2.79
H 0.23 1.44 3.59
H 0.85 -0.20 3.41
H 0.35 1.79 1.15
H 1.92 1.32 1.76
H 2.59 -0.96 1.84
H 2.91 -3.05 0.57
H 1.43 -3.50 -1.40
H -0.25 -1.88 -2.04
H -1.04 -0.21 -3.03
H -2.43 0.71 -2.47
H -2.21 -0.95 -1.93
H 0.34 2.32 -0.68
H -1.00 2.52 -1.82
H 0.44 1.60 -2.29
H -2.72 1.48 -0.30
H -1.54 1.29 0.99
H -2.44 -0.11 0.42

Rotational constants (GHz): 1.143, 0.889, 0.587

### FC(F)[C@@H](Oc1ccccc1)c1ccccc1, C14H12F2O

29
FC(F)[C@@H](Oc1ccccc1)c1ccccc1
F -3.11 -1.51 -1.55
C -1.89 -1.95 -1.18
F -1.39 -2.66 -2.21
C -0.98 -0.77 -0.88
O -1.59 -0.13 0.22
C -1.20 1.14 0.52
C -1.90 1.74 1.57
C -1.59 3.03 1.96
C -0.58 3.74 1.31
C 0.11 3.13 0.27
C -0.19 1.83 -0.13
C 0.43 -1.23 -0.59
C 1.35 -1.37 -1.62
C 2.64 -1.82 -1.36
C 3.01 -2.14 -0.06
C 2.09 -2.00 0.98
C 0.80 -1.55 0.71
H -2.01 -2.61 -0.32
H -1.00 -0.13 -1.77
H -2.69 1.18 2.05
H -2.14 3.49 2.77
H -0.34 4.74 1.62
H 0.90 3.67 -0.24
H 0.38 1.38 -0.93
H 1.06 -1.12 -2.64
H 3.35 -1.92 -2.17
H 4.01 -2.49 0.15
H 2.38 -2.24 1.99
H 0.09 -1.43 1.52

Rotational constants (GHz): 0.612, 0.362, 0.263

### O=C(O)C1CCc2cocc2CC1, C10H12O3

25
O=C(O)C1CCc2cocc2CC1
O 0.30 -3.49 -0.45
C -0.36 -2.83 0.31
O -1.37 -3.36 1.04
C -0.21 -1.35 0.56
C -1.31 -0.65 -0.26
C -1.52 0.83 0.08
C -0.42 1.71 -0.40
C -0.51 2.80 -1.21
O 0.72 3.34 -1.44
C 1.61 2.56 -0.76
C 0.98 1.56 -0.10
C 1.59 0.48 0.73
C 1.23 -0.93 0.25
H -1.42 -4.30 0.79
H -0.43 -1.18 1.61
H -1.08 -0.75 -1.33
H -2.25 -1.18 -0.08
H -2.46 1.16 -0.36
H -1.63 0.92 1.16
H -1.34 3.29 -1.68
H 2.64 2.85 -0.84
H 2.67 0.59 0.71
H 1.28 0.59 1.77
H 1.89 -1.64 0.74
H 1.41 -1.02 -0.82

Rotational constants (GHz): 1.967, 0.453, 0.402